## Calculated effects of one substituent (gas phase, 298.15 K, machine-learned potential, ±0.5 kcal/mol)

### Bond dissociation enthalpy

substituent	molecule	product	bond dissociation enthalpy (kcal/mol)
ethynyl	C#CCC(O)CC(=O)OO	C#C[CH]C(O)CC(=O)OO + [H]	89.7
methylthio	CSCC(O)CC(=O)OO	CS[CH]C(O)CC(=O)OO + [H]	94.4
cyano	N#CCC(O)CC(=O)OO	N#C[CH]C(O)CC(=O)OO + [H]	94.8
carbamoyl	NC(=O)CC(O)CC(=O)OO	NC(=O)[CH]C(O)CC(=O)OO + [H]	97.4
cyclopropyl	O=C(CC(O)CC1CC1)OO	O=C(CC(O)[CH]C1CC1)OO + [H]	98.3
chloro	O=C(CC(O)CCl)OO	O=C(CC(O)[CH]Cl)OO + [H]	99.1
fluoro	O=C(CC(O)CF)OO	O=C(CC(O)[CH]F)OO + [H]	101.7
H	CC(O)CC(=O)OO	[CH2]C(O)CC(=O)OO + [H]	103.1

substituent	molecule	product	bond dissociation enthalpy (kcal/mol)
hydroxymethyl	OCc1cccc(CCC(F)(F)F)c1	OCc1cccc(C[CH]C(F)(F)F)c1 + [H]	102.1
methylthio	CSc1cccc(CCC(F)(F)F)c1	CSc1cccc(C[CH]C(F)(F)F)c1 + [H]	102.4
vinyl	C=Cc1cccc(CCC(F)(F)F)c1	C=Cc1cccc(C[CH]C(F)(F)F)c1 + [H]	102.4
aminomethyl	NCc1cccc(CCC(F)(F)F)c1	NCc1cccc(C[CH]C(F)(F)F)c1 + [H]	102.4
amino	Nc1cccc(CCC(F)(F)F)c1	Nc1cccc(C[CH]C(F)(F)F)c1 + [H]	102.4
isopropyl	CC(C)c1cccc(CCC(F)(F)F)c1	CC(C)c1cccc(C[CH]C(F)(F)F)c1 + [H]	102.4
mercapto	FC(F)(F)CCc1cccc(S)c1	FC(F)(F)[CH]Cc1cccc(S)c1 + [H]	102.5
methoxy	COc1cccc(CCC(F)(F)F)c1	COc1cccc(C[CH]C(F)(F)F)c1 + [H]	102.5
H	FC(F)(F)CCc1ccccc1	FC(F)(F)[CH]Cc1ccccc1 + [H]	102.5
acetamido	CC(=O)Nc1cccc(CCC(F)(F)F)c1	CC(=O)Nc1cccc(C[CH]C(F)(F)F)c1 + [H]	102.5
acetoxy	CC(=O)Oc1cccc(CCC(F)(F)F)c1	CC(=O)Oc1cccc(C[CH]C(F)(F)F)c1 + [H]	102.5
carbamoyl	NC(=O)c1cccc(CCC(F)(F)F)c1	NC(=O)c1cccc(C[CH]C(F)(F)F)c1 + [H]	102.5
carboxy	O=C(O)c1cccc(CCC(F)(F)F)c1	O=C(O)c1cccc(C[CH]C(F)(F)F)c1 + [H]	102.6
methoxycarbonyl	COC(=O)c1cccc(CCC(F)(F)F)c1	COC(=O)c1cccc(C[CH]C(F)(F)F)c1 + [H]	102.6
chloro	FC(F)(F)CCc1cccc(Cl)c1	FC(F)(F)[CH]Cc1cccc(Cl)c1 + [H]	102.6
tert-butyl	CC(C)(C)c1cccc(CCC(F)(F)F)c1	CC(C)(C)c1cccc(C[CH]C(F)(F)F)c1 + [H]	102.6
phenyl	FC(F)(F)CCc1cccc(-c2ccccc2)c1	FC(F)(F)[CH]Cc1cccc(-c2ccccc2)c1 + [H]	102.7
methylsulfonyl	CS(=O)(=O)c1cccc(CCC(F)(F)F)c1	CS(=O)(=O)c1cccc(C[CH]C(F)(F)F)c1 + [H]	102.7
nitro	O=[N+]([O-])c1cccc(CCC(F)(F)F)c1	O=[N+]([O-])c1cccc(C[CH]C(F)(F)F)c1 + [H]	102.9
cyano	N#Cc1cccc(CCC(F)(F)F)c1	N#Cc1cccc(C[CH]C(F)(F)F)c1 + [H]	102.9

### Hydration of the carbonyl group with O

substituent	molecule	product	reaction enthalpy (kcal/mol)
nitro	O=CC(CC1CC1)[N+](=O)[O-]	O=[N+]([O-])C(CC1CC1)C(O)O	-10.6
aminomethyl	NCC(C=O)CC1CC1	NCC(CC1CC1)C(O)O	-9.7
trifluoromethoxy	O=CC(CC1CC1)OC(F)(F)F	OC(O)C(CC1CC1)OC(F)(F)F	-9.4
2-hydroxyethyl	O=CC(CCO)CC1CC1	OCCC(CC1CC1)C(O)O	-8.4
4-methoxyphenyl	COc1ccc(C(C=O)CC2CC2)cc1	COc1ccc(C(CC2CC2)C(O)O)cc1	-7.2
cyanomethyl	N#CCC(C=O)CC1CC1	N#CCC(CC1CC1)C(O)O	-6.9
H	O=CCCC1CC1	OC(O)CCC1CC1	-6.9